# Geometry, calculated (gas phase, Å, at the energy minimum)

27
C12H12O3
C -0.609 0.959 1.352
O 2.597 1.733 2.482
H -1.512 -0.972 0.927
C 0.932 0.937 -1.861
H -0.480 -0.676 4.737
H 0.858 -1.471 0.555
C -0.343 0.190 -3.765
O -0.462 -2.081 2.952
C -1.465 -0.253 1.741
H -0.736 0.366 -4.756
C 0.840 0.585 1.160
C 0.675 -0.263 -1.197
C 1.226 -0.510 0.188
H -2.478 0.077 1.972
H -1.005 1.371 0.422
H -0.310 -2.161 -1.323
H 1.525 1.698 -1.369
H -0.698 1.729 2.118
C -0.894 -0.958 2.937
C 0.431 1.162 -3.136
C -0.103 -1.227 -1.832
C -0.609 -1.006 -3.110
C 1.769 1.192 1.864
O -0.893 -0.164 4.030
H 2.313 -0.590 0.143
H -1.210 -1.765 -3.590
H 0.641 2.095 -3.641

Structure: O=C=C(CCC(=O)O)Cc1ccccc1